Relaxed molecules, calculated positions (bohr). Atoms in the order of the SMILES, hydrogens last

atom x y z
C1 -4.318 -5.838 -3.167
C2 -2.080 -5.389 -3.166
C3 0.573 -4.913 -3.131
C4 1.584 -2.589 -3.101
C5 0.097 -0.182 -3.090
C6 0.278 1.137 -0.565
C7 1.457 3.475 -0.325
C8 1.627 4.666 2.009
C9 0.604 3.504 4.139
C10 0.768 4.720 6.555
N11 0.898 5.702 8.508
C12 -0.584 1.154 3.923
C13 -0.734 -0.013 1.586
H14 -6.285 -6.234 -3.179
H15 1.796 -6.548 -3.107
H16 3.622 -2.424 -3.024
H17 -1.877 -0.596 -3.513
H18 0.804 1.077 -4.559
H19 2.248 4.382 -1.979
H20 2.544 6.480 2.187
H21 -1.373 0.268 5.584
H22 -1.644 -1.836 1.416

Bonds of each atom but hydrogen, with their lengths:
C1: C2 2.283, H14 2.007
C2: C1 2.283, C3 2.696
C3: C2 2.696, C4 2.535, H15 2.042
C4: C3 2.535, C5 2.829, H16 2.046
C5: C4 2.829, C6 2.854, H17 2.061, H18 2.060
C6: C5 2.854, C7 2.629, C13 2.641
C7: C6 2.629, C8 2.626, H19 2.045
C8: C7 2.626, C9 2.633, H20 2.040
C9: C8 2.633, C10 2.710, C12 2.642
C10: C9 2.710, N11 2.190
N11: C10 2.190
C12: C9 2.642, C13 2.616, H21 2.041
C13: C6 2.641, C12 2.616, H22 2.045

Double bond: C3=C4
Triple bonds: C1#C2, C10#N11
Aromatic bonds: C6:C7, C6:C13, C7:C8, C8:C9, C9:C12, C12:C13

SMILES: C#C/C=C\Cc1ccc(C#N)cc1


atom x y z
C1 -4.949 0.842 -3.440
C2 -3.288 -0.896 -4.201
O3 -0.872 -1.248 -3.430
C4 0.086 0.431 -1.556
C5 -0.903 -0.214 1.019
C6 -1.894 1.476 2.600
C7 -2.774 0.842 5.205
O8 -1.412 2.211 7.081
C9 2.939 0.225 -1.681
O10 3.700 -2.148 -0.766
C11 6.332 -2.471 -0.986
H12 -6.790 0.845 -4.312
H13 -4.567 2.215 -1.990
H14 -3.764 -2.273 -5.632
H15 -0.424 2.375 -2.052
H16 -0.719 -2.178 1.567
H17 -2.056 3.445 2.037
H18 -2.627 -1.193 5.519
H19 -4.739 1.390 5.460
H20 0.344 1.826 6.860
H21 3.767 1.744 -0.538
H22 3.542 0.472 -3.647
H23 6.936 -2.302 -2.956
H24 7.354 -1.070 0.142
H25 6.781 -4.352 -0.298

Bonds of each atom but hydrogen, with their lengths:
C1: C2 2.522, H12 2.037, H13 2.033
C2: C1 2.522, O3 2.560, H14 2.042
O3: C2 2.560, C4 2.692
C4: O3 2.692, C5 2.833, C9 2.863, H15 2.070
C5: C4 2.833, C6 2.517, H16 2.047
C6: C5 2.517, C7 2.822, H17 2.054
C7: C6 2.822, O8 2.692, H18 2.064, H19 2.056
O8: C7 2.692, H20 1.811
C9: C4 2.863, O10 2.655, H21 2.073, H22 2.071
O10: C9 2.655, C11 2.661
C11: O10 2.661, H23 2.067, H24 2.069, H25 2.053

Double bonds: C1=C2, C5=C6

SMILES: C=CO[C@@H](/C=C/CO)COC


atom x y z
C1 -2.228 3.826 -3.013
O2 -2.060 1.767 -1.288
C3 -0.093 1.637 0.334
C4 2.096 3.410 0.062
S5 4.150 2.465 -2.532
N6 0.011 -0.050 2.041
C7 -2.049 -1.853 2.149
S8 -1.590 -4.467 -0.004
C9 1.018 -5.975 1.583
H10 -2.444 5.612 -2.012
H11 -3.913 3.472 -4.125
H12 -0.589 3.892 -4.250
H13 3.142 3.397 1.823
H14 1.519 5.336 -0.366
H15 4.423 0.078 -1.749
H16 -3.868 -1.029 1.647
H17 -2.149 -2.610 4.058
H18 2.596 -4.675 1.772
H19 1.585 -7.576 0.427
H20 0.443 -6.655 3.439

Bonds of each atom but hydrogen, with their lengths:
C1: O2 2.691, H10 2.059, H11 2.050, H12 2.054
O2: C1 2.691, C3 2.553
C3: O2 2.553, C4 2.830, N6 2.402
C4: C3 2.830, S5 3.441, H13 2.048, H14 2.056
S5: C4 3.441, H15 2.527
N6: C3 2.402, C7 2.740
C7: N6 2.740, S8 3.417, H16 2.059, H17 2.056
S8: C7 3.417, C9 3.405
C9: S8 3.405, H18 2.053, H19 2.055, H20 2.059

Double bond: C3=N6

SMILES: CO/C(CS)=N\CSC


atom x y z
F1 8.704 -2.505 0.531
C2 7.808 -1.096 -1.372
F3 9.430 0.803 -1.725
F4 7.877 -2.555 -3.438
C5 5.223 -0.123 -0.852
C6 4.555 2.336 -0.449
C7 1.932 2.604 0.019
C8 0.656 0.348 -0.042
C9 -2.054 -0.094 0.329
C10 -3.446 1.509 1.902
C11 -6.020 1.136 2.240
C12 -7.238 -0.856 1.032
C13 -5.865 -2.471 -0.520
C14 -3.292 -2.091 -0.876
S15 2.684 -2.125 -0.657
H16 5.890 3.874 -0.509
H17 1.008 4.394 0.328
H18 -2.496 3.025 2.888
H19 -7.071 2.386 3.466
H20 -9.241 -1.150 1.302
H21 -6.797 -4.021 -1.468
H22 -2.244 -3.327 -2.122

Bonds of each atom but hydrogen, with their lengths:
F1: C2 2.532
C2: F1 2.532, F3 2.522, F4 2.530, C5 2.811
F3: C2 2.522
F4: C2 2.530
C5: C2 2.811, C6 2.580, S15 3.239
C6: C5 2.580, C7 2.678, H16 2.037
C7: C6 2.678, C8 2.593, H17 2.038
C8: C7 2.593, C9 2.771, S15 3.257
C9: C8 2.771, C10 2.642, C14 2.641
C10: C9 2.642, C11 2.623, H18 2.043
C11: C10 2.623, C12 2.629, H19 2.042
C12: C11 2.629, C13 2.627, H20 2.042
C13: C12 2.627, C14 2.625, H21 2.042
C14: C9 2.641, C13 2.625, H22 2.044
S15: C5 3.239, C8 3.257

Aromatic bonds: C5:C6, C5:S15, C6:C7, C7:C8, C8:S15, C9:C10, C9:C14, C10:C11, C11:C12, C12:C13, C13:C14

SMILES: FC(F)(F)c1ccc(-c2ccccc2)s1


atom x y z
N1 1.801 1.440 5.541
C2 0.653 2.626 4.111
C3 -0.873 3.979 2.245
C4 -2.496 2.118 0.740
N5 -0.869 0.469 -0.721
C6 -0.586 -1.793 0.032
C7 1.144 -3.636 -1.228
C8 2.346 -2.981 -3.768
O9 3.467 -4.573 -4.931
O10 2.133 -0.613 -4.593
H11 -2.069 5.341 3.216
H12 0.381 5.008 0.977
H13 -3.705 1.047 2.030
H14 -3.685 3.183 -0.555
H15 -1.595 -2.490 1.696
H16 2.698 -4.032 0.076
H17 0.173 -5.434 -1.468
H18 1.076 0.341 -3.400

Bonds of each atom but hydrogen, with their lengths:
N1: C2 2.184
C2: N1 2.184, C3 2.764
C3: C2 2.764, C4 2.892, H11 2.056, H12 2.059
C4: C3 2.892, N5 2.739, H13 2.067, H14 2.055
N5: C4 2.739, C6 2.401
C6: N5 2.401, C7 2.824, H15 2.067
C7: C6 2.824, C8 2.885, H16 2.067, H17 2.057
C8: C7 2.885, O9 2.268, O10 2.517
O9: C8 2.268
O10: C8 2.517, H18 1.858

Double bonds: N5=C6, C8=O9
Triple bond: N1#C2

SMILES: N#CCC/N=C/CC(=O)O


atom x y z
C1 5.490 -3.815 -2.193
C2 3.370 -2.450 -2.093
N3 2.402 -1.622 0.219
C4 0.364 -0.307 0.137
C5 -0.743 0.647 2.456
C6 -2.869 2.019 2.633
C7 -4.524 2.785 0.493
Cl8 -4.344 6.145 0.032
H9 6.236 -4.452 -3.979
H10 6.483 -4.294 -0.474
H11 2.343 -1.948 -3.804
H12 -0.541 0.129 -1.668
H13 0.300 0.191 4.154
H14 -3.465 2.669 4.479
H15 -4.008 1.920 -1.288
H16 -6.496 2.380 0.895

Bonds of each atom but hydrogen, with their lengths:
C1: C2 2.523, H9 2.038, H10 2.042
C2: C1 2.523, N3 2.640, H11 2.058
N3: C2 2.640, C4 2.427
C4: N3 2.427, C5 2.741, H12 2.066
C5: C4 2.741, C6 2.536, H13 2.044
C6: C5 2.536, C7 2.812, H14 2.046
C7: C6 2.812, Cl8 3.396, H15 2.046, H16 2.053
Cl8: C7 3.396

Double bonds: C1=C2, N3=C4, C5=C6

SMILES: C=C/N=C/C=C\CCl


atom x y z
C1 1.622 2.799 -1.827
B2 0.196 0.775 -0.223
C3 -1.577 1.482 2.014
C4 0.624 -2.095 -0.969
N5 -0.712 -3.863 0.737
O6 -2.909 -4.369 0.235
O7 0.430 -4.618 2.598
H8 3.178 3.502 -0.652
H9 0.439 4.440 -2.211
H10 2.440 2.120 -3.589
H11 -1.287 0.276 3.665
H12 -1.464 3.455 2.581
H13 -3.521 1.110 1.402
H14 -0.085 -2.443 -2.870
H15 2.625 -2.572 -0.888

Bonds of each atom but hydrogen, with their lengths:
C1: B2 2.950, H8 2.073, H9 2.059, H10 2.058
B2: C1 2.950, C3 2.941, C4 2.996
C3: B2 2.941, H11 2.065, H12 2.056, H13 2.072
C4: B2 2.996, N5 2.797, H14 2.059, H15 2.059
N5: C4 2.797, O6 2.310, O7 2.310
O6: N5 2.310
O7: N5 2.310

Double bond: N5=O6

SMILES: CB(C)C[N+](=O)[O-]


atom x y z
C1 -3.417 -2.895 2.695
C2 -1.717 -0.794 3.567
O3 -1.625 -0.077 5.746
C4 -0.102 0.416 1.657
C5 1.660 2.284 1.853
C6 2.633 2.655 -0.625
C7 1.392 0.991 -2.148
C8 1.565 0.440 -4.879
F9 2.866 -1.803 -5.292
O10 -0.291 -0.384 -0.786
H11 -4.717 -2.201 1.257
H12 -4.461 -3.620 4.305
H13 -2.304 -4.394 1.830
H14 2.170 3.239 3.572
H15 4.068 3.966 -1.216
H16 -0.305 0.228 -5.710
H17 2.586 1.951 -5.825

Bonds of each atom but hydrogen, with their lengths:
C1: C2 2.840, H11 2.059, H12 2.051, H13 2.058
C2: C1 2.840, O3 2.296, C4 2.779
O3: C2 2.296
C4: C2 2.779, C5 2.575, O10 2.578
C5: C4 2.575, C6 2.688, H14 2.032
C6: C5 2.688, C7 2.575, H15 2.032
C7: C6 2.575, C8 2.791, O10 2.565
C8: C7 2.791, F9 2.626, H16 2.057, H17 2.054
F9: C8 2.626
O10: C4 2.578, C7 2.565

Double bond: C2=O3
Aromatic bonds: C4:C5, C4:O10, C5:C6, C6:C7, C7:O10

SMILES: CC(=O)c1ccc(CF)o1